**Computed conformers (gas phase, atoms numbered as in the SMILES, hydrogens last, ±0.4 kJ/mol)**

**FC(F)(F)C/C=C\Cl**

conformer	shape	ΔE (kJ/mol)
1	F1-C2-C5-C6 -63°; C2-C5-C6-C7 120°	0.00
2	F1-C2-C5-C6 -60°; C2-C5-C6-C7 -179°	1.77
3	F1-C2-C5-C6 62°; C2-C5-C6-C7 0°	25.80

**FC(F)(F)O/C=C/CC1CCC1**

conformer	shape	ΔE (kJ/mol)
1	F1-C2-O5-C6 60°; C2-O5-C6-C7 -178°; C6-C7-C8-C9 -115°; C7-C8-C9-C10 68°	0.00
2	F1-C2-O5-C6 60°; C2-O5-C6-C7 -176°; C6-C7-C8-C9 -119°; C7-C8-C9-C10 -67°	0.72
3	F1-C2-O5-C6 -60°; C2-O5-C6-C7 179°; C6-C7-C8-C9 3°; C7-C8-C9-C10 175°	1.87
4	F1-C2-O5-C6 179°; C2-O5-C6-C7 -177°; C6-C7-C8-C9 -117°; C7-C8-C9-C10 172°	2.53
5	F1-C2-O5-C6 -59°; C2-O5-C6-C7 164°; C6-C7-C8-C9 114°; C7-C8-C9-C10 -55°	3.33

**FC(F)(F)O/C=C\Cc1ccncc1**

conformer	shape	ΔE (kJ/mol)
1	F1-C2-O5-C6 60°; C2-O5-C6-C7 177°; C6-C7-C8-C9 111°; C7-C8-C9-C10 119°	0.00
2	F1-C2-O5-C6 60°; C2-O5-C6-C7 175°; C6-C7-C8-C9 113°; C7-C8-C9-C10 -62°	0.00
3	F1-C2-O5-C6 60°; C2-O5-C6-C7 172°; C6-C7-C8-C9 107°; C7-C8-C9-C10 -59°	0.05
4	F1-C2-O5-C6 -61°; C2-O5-C6-C7 177°; C6-C7-C8-C9 -118°; C7-C8-C9-C10 -111°	0.18

**FC(F)(F)OC/C=C/Cl**

conformer	shape	ΔE (kJ/mol)
1	F1-C2-O5-C6 59°; C2-O5-C6-C7 -179°; O5-C6-C7-C8 -121°	0.00
2	F1-C2-O5-C6 -60°; C2-O5-C6-C7 179°; O5-C6-C7-C8 0°	0.03
3	F1-C2-O5-C6 -177°; C2-O5-C6-C7 97°; O5-C6-C7-C8 -119°	2.50

**FC(F)(F)OC/C=C\Cl**

conformer	shape	ΔE (kJ/mol)
1	F1-C2-O5-C6 -178°; C2-O5-C6-C7 -175°; O5-C6-C7-C8 -138°	0.00
2	F1-C2-O5-C6 63°; C2-O5-C6-C7 91°; O5-C6-C7-C8 -131°	2.00
3	F1-C2-O5-C6 -53°; C2-O5-C6-C7 95°; O5-C6-C7-C8 10°	17.12
4	F1-C2-O5-C6 60°; C2-O5-C6-C7 180°; O5-C6-C7-C8 0°	17.40

**FC(F)(F)c1ccc(C/C=C\C2CC2)cc1**

conformer	shape	ΔE (kJ/mol)
1	F1-C2-C5-C6 48°; C7-C8-C9-C10 55°; C8-C9-C10-C11 -106°; C10-C11-C12-C13 143°	0.00
2	F1-C2-C5-C6 -22°; C7-C8-C9-C10 -52°; C8-C9-C10-C11 107°; C10-C11-C12-C13 -144°	0.10
3	F1-C2-C5-C6 -42°; C7-C8-C9-C10 61°; C8-C9-C10-C11 -103°; C10-C11-C12-C13 -148°	0.23
4	F1-C2-C5-C6 -50°; C7-C8-C9-C10 -128°; C8-C9-C10-C11 -114°; C10-C11-C12-C13 -131°	8.64